**Computed isomers (gas phase, 298.15 K, ±0.2 kcal/mol)**

**C12H14**

isomer: ΔH relative to the lowest isomer listed (kcal/mol)
C/C=C\c1cccc(C2CC2)c1: 2.0
C/C=C/c1cccc(C2CC2)c1: 0.0

**C8H11F**

C#C[C@H]1CCCC[C@H]1F: 0.8
C#C[C@H]1CCCC[C@@H]1F: 0.0